## Calculated geometry (isolated molecules, Å, at the energy minimum)

43
C20H20N2O
C 0.080 -1.609 0.231
C -1.258 -1.090 0.096
C 2.629 1.455 3.592
H -2.095 1.445 -6.262
C -0.678 -0.298 -2.182
H 2.553 -1.100 -2.907
C -1.000 0.336 -3.401
C 0.934 -1.683 2.382
C 0.972 -1.478 -0.784
C 0.617 -0.826 -2.004
H 3.089 2.246 3.004
H 1.968 -1.887 -0.676
H 0.905 0.289 1.583
O -1.499 1.849 -5.627
N 0.424 -2.319 1.405
H 0.574 -0.212 4.572
N -0.364 0.995 -5.674
C 0.436 0.410 3.682
C 1.194 -0.217 2.506
H -4.831 0.375 -0.236
H -4.166 -0.814 1.844
H 3.186 1.385 4.525
H -1.977 0.757 -3.567
C 1.232 -0.078 -4.227
C 1.558 -0.697 -3.048
C -1.634 -0.428 -1.097
C 2.660 0.102 2.843
H 1.197 -2.279 3.259
C -2.190 -1.221 1.147
H -0.633 0.499 3.493
H 0.400 1.584 -5.982
C -0.065 0.442 -4.405
C -3.836 -0.036 -0.142
H 0.969 2.192 4.841
H 0.760 2.456 3.117
H 3.054 -0.681 3.495
H -3.255 0.613 -2.075
C 1.140 1.754 3.860
C -3.460 -0.704 1.032
H 1.958 0.005 -5.025
H -1.893 -1.746 2.043
H 3.284 0.123 1.951
C -2.941 0.094 -1.181
SMILES: ONc1ccc2cc(/N=C\C3CCCC3)c3ccccc3c2c1

20
C9H8N2O
H 1.070 1.790 -0.810
O 0.418 3.673 0.554
C -0.276 -1.243 0.065
H -0.001 4.299 -0.042
C 0.439 1.078 -0.301
H -1.806 -1.487 1.576
N 1.562 -2.058 -1.910
C 0.533 -0.301 -0.607
H 0.905 -3.986 -1.542
C -1.266 0.557 1.335
C -1.181 -0.777 1.051
H 2.066 -0.087 -2.116
C -0.449 1.497 0.654
H -0.730 -3.358 0.201
H -1.966 0.913 2.080
C -0.131 -2.602 -0.288
H -0.729 2.979 1.972
C 1.433 -0.792 -1.587
C 0.776 -2.952 -1.254
N -0.665 2.857 0.969
SMILES: ONc1ccc2ccncc2c1

22
C9H6F3N3O
C 0.850 0.010 1.406
N 2.943 1.200 1.828
C 0.878 1.084 -1.203
H -1.310 -1.637 1.782
F -3.177 -2.642 -2.443
C 1.849 0.863 1.011
H 0.833 -0.390 2.408
C 1.858 1.399 -0.305
O 2.683 0.939 3.196
H 3.149 2.189 1.766
C -1.239 -1.195 0.794
F -3.022 -0.741 -3.440
C -2.059 -0.930 -1.291
N -1.136 -0.114 -1.719
F -4.357 -0.970 -1.769
H 0.873 1.486 -2.205
C -0.163 0.203 -0.822
H 2.665 2.061 -0.593
H 3.387 0.332 3.439
N -2.178 -1.501 -0.068
C -0.165 -0.327 0.484
C -3.163 -1.319 -2.256
SMILES: ONc1ccc2nc(C(F)(F)F)ncc2c1

16
C6H5N3O2
H 1.051 0.730 2.598
H 1.310 2.008 0.611
C -0.582 -0.819 0.329
C 0.068 0.088 -1.841
H 1.285 1.878 -1.872
C 0.789 1.204 0.109
C -0.583 -0.855 -1.063
N -0.838 -1.295 -3.231
O -1.167 -1.745 -1.865
H -1.075 -1.561 0.933
C 0.116 0.235 0.895
N -0.145 -0.266 -3.161
N 0.132 0.446 2.286
H -0.950 -0.463 3.529
O -0.186 -0.728 3.011
C 0.776 1.145 -1.266
SMILES: ONc1ccc2nnoc2c1